# Electron affinities of radicals, calculated (isolated molecules, 298.15 K, from a machine-learned potential, ±0.5 kcal/mol)

radical	anion	electron affinity (kcal/mol)
[O]CS(=O)(=O)NCBr	O=S(=O)(C[O-])NCBr	79.9
O=C([CH]B(O)O)OO	O=C([CH-]B(O)O)OO	71.8
[O]B(O)CC(=O)OO	O=C(CB([O-])O)OO	85.1
[O]OC(=O)CB(O)O	O=C(CB(O)O)O[O-]	59.3
C=C[N]CC(=O)O	C=C[N-]CC(=O)O	51.4
C=CN[CH]C(=O)O	C=CN[CH-]C(=O)O	30.6